Vibrations, computed (gas phase, harmonic)

O=S(=O)(O)O[C@@H]1CCC[C@H]1c1ccccc1, C11H14O4S:

Frequencies (harmonic, cm-1): 31, 44, 57, 61, 95, 117, 165, 210, 216, 275, 306, 354, 377, 408, 413, 442, 478, 542, 557, 575, 597, 627, 636, 644, 715, 769, 779, 812, 855, 865, 898, 905, 925, 938, 968, 982, 993, 1011, 1019, 1039, 1051, 1064, 1098, 1109, 1137, 1174, 1192, 1194, 1201, 1205, 1229, 1244, 1270, 1286, 1304, 1322, 1334, 1338, 1350, 1359, 1391, 1421, 1471, 1489, 1497, 1503, 1524, 1534, 1629, 1651, 3034, 3053, 3068, 3077, 3096, 3108, 3120, 3135, 3178, 3181, 3193, 3202, 3212, 3691
Zero-point energy: 638 kJ/mol
Entropy at 298.15 K (vibrations below 60 cm^-1 counted as 60): 506.2 J/(mol K)
Rotational constants (GHz): 0.585, 0.491, 0.316

O=[N+]([O-])[C@@H]1CCC[C@@H]1[N+](=O)[O-], C5H8N2O4:

Frequencies (harmonic, cm-1): 50, 67, 106, 156, 159, 243, 285, 347, 399, 491, 550, 594, 652, 738, 763, 789, 847, 872, 886, 910, 962, 982, 1013, 1040, 1080, 1166, 1188, 1216, 1263, 1277, 1305, 1320, 1345, 1354, 1365, 1375, 1405, 1415, 1495, 1498, 1520, 1615, 1619, 3063, 3081, 3082, 3099, 3125, 3135, 3160, 3172
Zero-point energy: 387 kJ/mol
Entropy at 298.15 K (vibrations below 60 cm^-1 counted as 60): 408.9 J/(mol K)
Rotational constants (GHz): 1.553, 1.180, 0.846

O=[N+]([O-])[C@@H]1CCC[C@@H]1c1ccccc1, C11H13NO2:

Frequencies (harmonic, cm-1): 26, 52, 68, 91, 134, 194, 249, 284, 324, 330, 411, 439, 501, 540, 627, 630, 658, 671, 709, 748, 786, 820, 848, 857, 890, 920, 929, 934, 965, 988, 995, 1007, 1020, 1030, 1053, 1075, 1093, 1133, 1174, 1181, 1205, 1214, 1228, 1256, 1294, 1303, 1311, 1335, 1338, 1352, 1356, 1364, 1397, 1408, 1482, 1489, 1494, 1513, 1536, 1608, 1632, 1655, 3024, 3053, 3072, 3083, 3112, 3126, 3136, 3148, 3166, 3184, 3193, 3202, 3210
Zero-point energy: 591 kJ/mol
Entropy at 298.15 K (vibrations below 60 cm^-1 counted as 60): 453.1 J/(mol K)
Rotational constants (GHz): 1.268, 0.525, 0.466